Bonds broken and formed (calculated, gas phase, 298.15 K, bond dissociation enthalpies in kcal/mol, ±0.5 kcal/mol)

NCOC(=O)C(N)[N+](=O)[O-] + ClCl -> NC(Cl)OC(=O)C(N)[N+](=O)[O-] + Cl; broken C-H in NCOC(=O)C(N)[N+](=O)[O-] 97.8, Cl-Cl in ClCl 57.8; formed C-Cl in NC(Cl)OC(=O)C(N)[N+](=O)[O-] 80.6, H-Cl in Cl 103.0; ΔH 155.6 - 183.6 = -28.0 kcal/mol